Computed molecules in contact (gas phase, best geometry found, against the relaxed molecules far apart, ±0.4 kJ/mol):

pair,energy gained on contact (kJ/mol),closest contact
N[C@@H](Br)CCS with Br,15,Br···H 2.50 Å
[SiH3][SiH2]CS with N,17,H···H 2.80 Å
CC(=O)O with Nc1ccccc1,45,H···N 1.83 Å
CNC with O=c1cccc[nH]1,49,N···H 1.86 Å